## Calculated conformers of COC(=O)CNS(=O)(=O)c1cccc(C)c1 (isolated molecules, atoms numbered as in the SMILES, hydrogens last, ±0.4 kJ/mol)

conformer	shape	ΔE (kJ/mol)
1	C1-O2-C3-O4 1°; O2-C3-C5-N6 157°; C3-C5-N6-S7 -89°; C5-N6-S7-O8 -54°; N6-S7-C10-C11 87°	0.0
2	C1-O2-C3-O4 -1°; O2-C3-C5-N6 170°; C3-C5-N6-S7 153°; C5-N6-S7-O8 -28°; N6-S7-C10-C11 -106°	8.7
3	C1-O2-C3-O4 -1°; O2-C3-C5-N6 -160°; C3-C5-N6-S7 84°; C5-N6-S7-O8 -26°; N6-S7-C10-C11 -106°	10.1
4	C1-O2-C3-O4 1°; O2-C3-C5-N6 162°; C3-C5-N6-S7 -85°; C5-N6-S7-O8 158°; N6-S7-C10-C11 -71°	10.3
5	C1-O2-C3-O4 6°; O2-C3-C5-N6 30°; C3-C5-N6-S7 69°; C5-N6-S7-O8 -28°; N6-S7-C10-C11 75°	12.1